## Computed deprotonation enthalpies (gas phase, 298.15 K, from a machine-learned potential, ±0.02 eV)

### CC(=O)Nc1ccsc1

ion formed: atom; deprotonation enthalpy (eV)
CC(=O)[N-]c1ccsc1: N; 15.066
[CH2-]C(=O)Nc1ccsc1: C; 15.993

### CC(=O)c1ccsc1

[CH2-]C(=O)c1ccsc1: C; 15.711

### CC(=O)c1cscc1F

[CH2-]C(=O)c1cscc1F: C; 15.588

### CC(=O)c1cscc1N

[CH2-]C(=O)c1cscc1N: C; 15.578
CC(=O)c1cscc1[NH-]: N; 15.722